Deprotonation enthalpies (computed, gas phase, 298.15 K, from a machine-learned potential, ±0.03 eV):

CCc1cccc(C=CCS(C)(=O)=O)c1:

{"ion_formed": "CCc1cccc(C=C[CH-]S(C)(=O)=O)c1", "atom": "C", "deprotonation_enthalpy_ev": 15.004}
{"ion_formed": "[CH2-]S(=O)(=O)CC=Cc1cccc(CC)c1", "atom": "C", "deprotonation_enthalpy_ev": 15.775}

CCc1cccc(C=CCS)c1:

{"ion_formed": "CCc1cccc(C=CC[S-])c1", "atom": "S", "deprotonation_enthalpy_ev": 15.061}

CN(C)CC=Cc1cccc(C(=O)O)c1:

{"ion_formed": "CN(C)CC=Cc1cccc(C(=O)[O-])c1", "atom": "O", "deprotonation_enthalpy_ev": 14.686}